Relaxed molecules: calculated positions (bohr); atoms in the order of the SMILES, hydrogens last

{"atoms": ["C", "C", "C", "C", "C", "C", "O", "O", "C", "S", "C", "O", "H", "H", "H", "H", "H", "H", "H", "H", "H", "H"],
 "positions": [[-6.768, -0.365, -8.065], [-5.12, -0.073, -6.523], [-3.141, 0.238, -4.621], [-3.541, -1.469, -2.38], [-1.922, -1.822, -0.468], [0.537, -0.545, -0.313], [1.364, 0.997, -1.768], [1.833, -1.354, 1.76], [4.253, -0.264, 2.099], [4.065, 2.667, 3.902], [3.007, 1.208, 6.775], [6.735, 3.411, 4.295], [-8.208, -0.605, -9.44], [-1.291, -0.11, -5.454], [-3.08, 2.201, -3.99], [-5.307, -2.497, -2.334], [-2.385, -3.103, 1.05], [5.128, 0.227, 0.308], [5.401, -1.591, 3.168], [1.233, 0.23, 6.427], [2.736, 2.71, 8.151], [4.469, -0.091, 7.418]]}

SMILES: C#CC/C=C\C(=O)OC[S@@](C)=O

{"atoms": ["C", "C", "C", "N", "C", "C", "C", "C", "C", "S", "H", "H", "H", "H", "H", "H", "H", "H", "H", "H", "H", "H", "H"],
 "positions": [[-3.024, -5.084, 2.716], [-3.326, -2.358, 1.852], [-0.876, -1.176, 0.919], [0.064, -2.564, -1.273], [-1.326, 1.57, 0.139], [1.022, 2.884, -0.726], [1.796, 3.349, -3.149], [4.198, 4.553, -3.284], [5.213, 4.979, -0.953], [3.258, 3.921, 1.401], [-4.78, -5.802, 3.512], [-2.513, -6.318, 1.152], [-1.566, -5.24, 4.166], [-4.717, -2.251, 0.329], [-4.038, -1.215, 3.419], [0.483, -1.174, 2.492], [0.591, -4.331, -0.774], [1.625, -1.698, -1.964], [-2.687, 1.583, -1.414], [-2.17, 2.583, 1.725], [0.668, 2.846, -4.773], [5.119, 5.084, -5.023], [6.987, 5.862, -0.494]]}

SMILES: CC[C@@H](N)Cc1cccs1

{"atoms": ["C", "O", "C", "C", "C", "C", "O", "N", "N", "H", "H", "H", "H", "H", "H", "H", "H"],
 "positions": [[3.409, 0.542, 3.242], [3.608, -1.462, 1.482], [2.78, -0.743, -0.951], [-0.024, -0.415, -1.056], [-1.554, 1.287, -2.3], [-4.017, 0.523, -1.643], [-6.168, 1.644, -2.425], [-4.051, -1.451, -0.119], [-1.57, -2.007, 0.194], [4.092, -0.172, 5.039], [4.575, 2.145, 2.654], [1.456, 1.179, 3.451], [3.374, -2.255, -2.214], [3.694, 1.008, -1.562], [-1.0, 2.836, -3.489], [-7.548, 0.732, -1.67], [-1.053, -3.397, 1.373]]}

SMILES: COCc1cc(O)n[nH]1

{"atoms": ["N", "C", "C", "C", "O", "O", "C", "C", "C", "C", "C", "C", "H", "H", "H", "H", "H", "H", "H"],
 "positions": [[6.611, -4.965, -0.688], [6.283, -2.848, -1.102], [5.888, -0.176, -1.67], [3.125, 0.596, -1.662], [2.216, 2.009, -3.173], [1.919, -0.474, 0.302], [-0.666, 0.007, 0.591], [-1.546, 2.433, 1.015], [-4.118, 2.779, 1.425], [-5.756, 0.723, 1.416], [-4.823, -1.697, 0.995], [-2.256, -2.068, 0.574], [6.868, 0.956, -0.255], [6.667, 0.277, -3.514], [-0.255, 4.013, 1.011], [-4.838, 4.66, 1.753], [-7.751, 1.008, 1.742], [-6.087, -3.301, 0.992], [-1.48, -3.928, 0.249]]}

SMILES: N#CCC(=O)Oc1ccccc1